Enthalpies of isomers (calculated, gas phase, 298.15 K, machine-learned potential, ±1.8 kJ/mol)

**C12H17N5O2S2**

| isomer | ΔH relative to the lowest isomer listed (kJ/mol) |
| --- | --- |
| CS[C@H]1N[C@H](C(=O)Nc2cncnc2)S[C@@H]2CNCO[C@@H]21 | 0.0 |
| CS[C@H]1N[C@H](C(=O)Nc2cncnc2)S[C@@H]2CNCO[C@H]21 | 6.7 |
| CS[C@H]1N[C@H](C(=O)Nc2cncnc2)S[C@H]2CNCO[C@@H]21 | 8.5 |
| CS[C@H]1N[C@H](C(=O)Nc2cncnc2)S[C@H]2CNCO[C@H]21 | 33.3 |

**C8H13N3O2**

| isomer | ΔH relative to the lowest isomer listed (kJ/mol) |
| --- | --- |
| OCCNc1ccnc(CCO)n1 | 0.0 |
| CC(=O)N(c1ncon1)C(C)(C)C | 79.0 |
| C[C@H]1N[C@@H]2OCC[C@]2(NCC#N)O1 | 80.1 |
| COC(=O)n1nncc1C(C)(C)C | 80.6 |
| c1nnc(OC[C@H]2CCCOC2)[nH]1 | 106.8 |
| c1[nH]nnc1CO[C@H]1CCCOC1 | 173.9 |